Conformers (calculated, gas phase, atoms numbered as in the SMILES, hydrogens last, machine-learned potential, ±0.1 kcal/mol)

O=CC/C(=N\O)c1ccc(C(F)(F)F)cc1

conformer	shape	relative energy (kcal/mol)
1	O1-C2-C3-C4 118°; C2-C3-C4-N5 86°; C4-N5-O6-H20 178°; C3-C4-C7-C8 22°; C9-C10-C11-F12 -117°	0.00
2	O1-C2-C3-C4 -116°; C2-C3-C4-N5 -85°; C4-N5-O6-H20 -179°; C3-C4-C7-C8 158°; C9-C10-C11-F12 -12°	0.08
3	O1-C2-C3-C4 -13°; C2-C3-C4-N5 -83°; C4-N5-O6-H20 178°; C3-C4-C7-C8 -29°; C9-C10-C11-F12 -33°	0.88
4	O1-C2-C3-C4 -8°; C2-C3-C4-N5 -78°; C4-N5-O6-H20 180°; C3-C4-C7-C8 -144°; C9-C10-C11-F12 -89°	1.65
5	O1-C2-C3-C4 163°; C2-C3-C4-N5 -59°; C4-N5-O6-H20 180°; C3-C4-C7-C8 28°; C9-C10-C11-F12 -28°	1.76

O=CC/C(=N/O)c1ccc(F)cc1

conformer	shape	relative energy (kcal/mol)
1	O1-C2-C3-C4 -124°; C2-C3-C4-N5 -87°; C4-N5-O6-H17 -177°; C3-C4-C7-C8 -28°	0.00
2	O1-C2-C3-C4 -132°; C2-C3-C4-N5 -124°; C4-N5-O6-H17 176°; C3-C4-C7-C8 28°	0.31
3	O1-C2-C3-C4 6°; C2-C3-C4-N5 -110°; C4-N5-O6-H17 178°; C3-C4-C7-C8 -125°	0.58
4	O1-C2-C3-C4 -128°; C2-C3-C4-N5 16°; C4-N5-O6-H17 -175°; C3-C4-C7-C8 -36°	0.87

O=CC/C(=N/O)c1cccs1

conformer	shape	relative energy (kcal/mol)
1	O1-C2-C3-C4 5°; C2-C3-C4-N5 -106°; C4-N5-O6-H15 -179°; C3-C4-C7-C8 0°	0.00
2	O1-C2-C3-C4 143°; C2-C3-C4-N5 104°; C4-N5-O6-H15 -179°; C3-C4-C7-C8 175°	0.43
3	O1-C2-C3-C4 127°; C2-C3-C4-N5 -13°; C4-N5-O6-H15 180°; C3-C4-C7-C8 179°	0.87

O=CC/C(Br)=N/O

conformer	shape	relative energy (kcal/mol)
1	O1-C2-C3-C4 142°; C2-C3-C4-Br5 -65°; C4-N6-O7-H11 -179°	0.00
2	O1-C2-C3-C4 -7°; C2-C3-C4-Br5 -74°; C4-N6-O7-H11 179°	0.41
3	O1-C2-C3-C4 137°; C2-C3-C4-Br5 -69°; C4-N6-O7-H11 1°	1.53
4	O1-C2-C3-C4 -6°; C2-C3-C4-Br5 -71°; C4-N6-O7-H11 2°	1.61

O=CC/C(C=O)=N/O

conformer	shape	relative energy (kcal/mol)
1	O1-C2-C3-C4 7°; C2-C3-C4-C5 68°; C3-C4-C5-O6 12°; C4-N7-O8-H13 -178°	0.00
2	O1-C2-C3-C4 -134°; C2-C3-C4-C5 -72°; C3-C4-C5-O6 1°; C4-N7-O8-H13 -180°	1.31

O=CC/C(C=O)=N\O

conformer	shape	relative energy (kcal/mol)
1	O1-C2-C3-C4 3°; C2-C3-C4-C5 -99°; C3-C4-C5-O6 -3°; C4-N7-O8-H13 -179°	0.00
2	O1-C2-C3-C4 -144°; C2-C3-C4-C5 103°; C3-C4-C5-O6 1°; C4-N7-O8-H13 -179°	1.30